## Isomers, computed (gas phase, 298.15 K)

### C10H9NO4 (±0.7 kcal/mol)

isomer: relative enthalpy (kcal/mol)
O=C(/C=C/[C@H](O)c1ccccc1)[N+](=O)[O-]: 19.7
O=CC(C=O)Cc1ccc([N+](=O)[O-])cc1: 14.1
O=C(/C=C(\O)[N+](=O)[O-])Cc1ccccc1: 7.9
CC(=O)CC(=O)c1ccc([N+](=O)[O-])cc1: 0.0

### C7H11N (±0.18 kcal/mol)

C=C/N=C\C=C/CC: 6.1
C=C/N=C\C=C\CC: 3.9
C=C/N=C/C=C\CC: 1.9
C=C/N=C/C=C/CC: 0.0

### C11H18O2 (±0.2 kcal/mol)

C=C[C@H](COC)O/C=C\C1CCC1: 0.0
C=C[C@H](COC)O/C=C/C1CCC1: 0.0